**Conformers (calculated, gas phase, atoms numbered as in the SMILES, hydrogens last, ±0.1 kcal/mol)**

**COC(=O)CNC(=O)CC(N)=O**

conformer: shape | relative energy (kcal/mol)
- 1: C1-O2-C3-O4 0°; O2-C3-C5-N6 179°; C3-C5-N6-C7 180°; C5-N6-C7-O8 0°; N6-C7-C9-C10 -129°; hydrogen bond N11-H···O8 2.01 Å | 0.00
- 2: C1-O2-C3-O4 0°; O2-C3-C5-N6 179°; C3-C5-N6-C7 -173°; C5-N6-C7-O8 -2°; N6-C7-C9-C10 130°; hydrogen bond N11-H···O8 2.01 Å | 0.01
- 3: C1-O2-C3-O4 1°; O2-C3-C5-N6 173°; C3-C5-N6-C7 -71°; C5-N6-C7-O8 -13°; N6-C7-C9-C10 -44°; hydrogen bond N6-H···O12 1.99 Å | 1.06
- 4: C1-O2-C3-O4 1°; O2-C3-C5-N6 169°; C3-C5-N6-C7 -74°; C5-N6-C7-O8 -12°; N6-C7-C9-C10 133°; hydrogen bond N11-H···O8 1.99 Å | 1.12

**C=C(O)CN(C)C**

- 1: C1-C2-O3-H10 -167°; C1-C2-C4-N5 142°; C2-C4-N5-C6 164°; hydrogen bond O3-H···N5 2.07 Å | 0.00
- 2: C1-C2-O3-H10 -3°; C1-C2-C4-N5 -17°; C2-C4-N5-C6 -76° | 3.75
- 3: C1-C2-O3-H10 -1°; C1-C2-C4-N5 106°; C2-C4-N5-C6 -60° | 4.66
- 4: C1-C2-O3-H10 -171°; C1-C2-C4-N5 18°; C2-C4-N5-C6 75° | 5.58
- 5: C1-C2-O3-H10 -176°; C1-C2-C4-N5 -102°; C2-C4-N5-C6 62° | 6.24

**C[Si](C)(COC(=O)C1CCCC1)OCC[C@@H]1CCCN1**

- 1: C1-Si2-C4-O5 -16°; Si2-C4-O5-C6 -62°; C4-O5-C6-O7 2°; O5-C6-C8-C9 -149°; C1-Si2-O13-C14 -50°; hydrogen bond N20-H···O13 2.29 Å | 0.00
- 2: C1-Si2-C4-O5 -92°; Si2-C4-O5-C6 71°; C4-O5-C6-O7 3°; O5-C6-C8-C9 -176°; C1-Si2-O13-C14 -173° | 0.04
- 3: C1-Si2-C4-O5 112°; Si2-C4-O5-C6 -62°; C4-O5-C6-O7 2°; O5-C6-C8-C9 62°; C1-Si2-O13-C14 -58° | 0.86
- 4: C1-Si2-C4-O5 171°; Si2-C4-O5-C6 138°; C4-O5-C6-O7 -2°; O5-C6-C8-C9 -84°; C1-Si2-O13-C14 72° | 0.91
- 5: C1-Si2-C4-O5 -49°; Si2-C4-O5-C6 90°; C4-O5-C6-O7 2°; O5-C6-C8-C9 67°; C1-Si2-O13-C14 37° | 0.96